Reaction enthalpies from bond strengths (calculated, isolated molecules, 298.15 K, bond dissociation enthalpies in kJ/mol, ±2 kJ/mol)

Nc1ccc(CSSC[N+](=O)[O-])cc1 + chloromethane, CCl -> Cc1ccc(CSSC[N+](=O)[O-])cc1 + NCl; broken C-N in Nc1ccc(CSSC[N+](=O)[O-])cc1 437.6, C-Cl in chloromethane, CCl 349.7; formed C-C in Cc1ccc(CSSC[N+](=O)[O-])cc1 433.1, N-Cl in NCl 256.4; ΔH 787.3 - 689.5 = 97.8 kJ/mol

CC(C)(C)CC(O)CC1CC1 + bromine, BrBr -> CC(C)(C)Br + OC(CBr)CC1CC1; broken C-C in CC(C)(C)CC(O)CC1CC1 359.6, Br-Br in bromine, BrBr 192.5; formed C-Br in CC(C)(C)Br 297.3, C-Br in OC(CBr)CC1CC1 305.0; ΔH 552.1 - 602.3 = -50.2 kJ/mol

CC(=O)OC1CCN(S)C(=O)C1 + chlorine, ClCl -> CC(=O)OCl + O=C1CC(Cl)CCN1S; broken O-C in CC(=O)OC1CCN(S)C(=O)C1 377.0, Cl-Cl in chlorine, ClCl 242.0; formed O-Cl in CC(=O)OCl 196.7, C-Cl in O=C1CC(Cl)CCN1S 353.5; ΔH 619.0 - 550.2 = 68.8 kJ/mol

NC(N)C(=O)NCc1ccccc1 + chlorine, ClCl -> NCl + NC(Cl)C(=O)NCc1ccccc1; broken N-C in NC(N)C(=O)NCc1ccccc1 327.9, Cl-Cl in chlorine, ClCl 242.0; formed N-Cl in NCl 256.4, C-Cl in NC(Cl)C(=O)NCc1ccccc1 308.4; ΔH 569.9 - 564.8 = 5.1 kJ/mol